# Bond dissociation enthalpy by substituent (computed, gas phase, 298.15 K, ±3 kJ/mol)

substituent	molecule	product	bond dissociation enthalpy (kJ/mol)
phenyl	COC(Cc1ccccc1)(OC)c1ccccc1	[CH2]OC(Cc1ccccc1)(OC)c1ccccc1 + [H]	402
H	COC(C)(OC)c1ccccc1	[CH2]OC(C)(OC)c1ccccc1 + [H]	403
fluoromethyl	COC(CCF)(OC)c1ccccc1	[CH2]OC(CCF)(OC)c1ccccc1 + [H]	404
methylthio	COC(CSC)(OC)c1ccccc1	[CH2]OC(CSC)(OC)c1ccccc1 + [H]	405
propargyl	C#CCCC(OC)(OC)c1ccccc1	C#CCCC(O[CH2])(OC)c1ccccc1 + [H]	407